# Reaction thermochemistry, calculated (gas phase, 298.15 K, machine-learned potential, ±0.6 kcal/mol)

{"reaction": "CC(Cl)COc1nnon1 = C=CCOc1nnon1 + hydrogen chloride, Cl", "type": "reverse of the addition of hydrogen chloride to the C=C bond", "delta_h_kcal_per_mol": 17.5, "delta_g_kcal_per_mol": 6.9, "log10_k": -5.0}
{"reaction": "C=CC(Cl)Oc1nnon1 + hydrogen chloride, Cl = C=CCOc1nnon1 + chlorine, ClCl", "type": "reverse of the chlorination of a saturated carbon", "delta_h_kcal_per_mol": 28.3, "delta_g_kcal_per_mol": 27.7, "log10_k": -20.3}
{"reaction": "CC(Br)COc1nnon1 = C=CCOc1nnon1 + hydrogen bromide, Br", "type": "reverse of the addition of hydrogen bromide to the C=C bond", "delta_h_kcal_per_mol": 19.4, "delta_g_kcal_per_mol": 8.5, "log10_k": -6.2}
{"reaction": "propene, C=CC + COc1nnon1 = C=CCOc1nnon1 + methane, C", "type": "reverse of the exchange of groups with methane", "delta_h_kcal_per_mol": -3.6, "delta_g_kcal_per_mol": -1.6, "log10_k": 1.2}
{"reaction": "OCCCOc1nnon1 = C=CCOc1nnon1 + water, O", "type": "reverse of the addition of water to the C=C bond", "delta_h_kcal_per_mol": 10.9, "delta_g_kcal_per_mol": -0.2, "log10_k": 0.1}
{"reaction": "ClCCCOc1nnon1 = C=CCOc1nnon1 + hydrogen chloride, Cl", "type": "reverse of the addition of hydrogen chloride to the C=C bond", "delta_h_kcal_per_mol": 16.6, "delta_g_kcal_per_mol": 5.7, "log10_k": -4.2}
{"reaction": "CCCOc1nnon1 = C=CCOc1nnon1 + hydrogen, [H][H]", "type": "reverse of the hydrogenation of the C=C bond", "delta_h_kcal_per_mol": 32.4, "delta_g_kcal_per_mol": 23.8, "log10_k": -17.4}
{"reaction": "ethylene, C=C + CCOc1nnon1 = C=CCOc1nnon1 + methane, C", "type": "reverse of the exchange of groups with methane", "delta_h_kcal_per_mol": -2.8, "delta_g_kcal_per_mol": -1.7, "log10_k": 1.3}